# Deprotonation enthalpies of CC(=O)OC1=NCCO1 (calculated, isolated molecules, 298.15 K, ±2 kJ/mol)

| ion formed | atom | deprotonation enthalpy (kJ/mol) |
| --- | --- | --- |
| [CH2-]C(=O)OC1=NCCO1 | C | 1502.0 |